## Isomers, computed (isolated molecules, 298.15 K)

### C8H16O2 (±0.5 kcal/mol)

isomer: enthalpy above the lowest of these (kcal/mol)
- COCCOCC1CCC1: 37.9
- CO[C@H]1CCCC[C@@H]1CO: 0.3
- OCC[C@H]1CC[C@H](CO)C1: 0.0

### C5H10OSi (±0.17 kcal/mol)

- CC(=O)/C=C/C[SiH3]: 0.0
- CC(=O)/C=C\C[SiH3]: 0.6

### C11H18N3O2P (±0.7 kcal/mol)

- CC(C)C[P@](C)[C@@H](Nc1ccccn1)[N+](=O)[O-]: 30.5
- CP(C)C1([C@H](c2ccn[nH]2)[N+](=O)[O-])CCCC1: 45.0
- CP(C)[C@H](N)C1CN(C(=O)Cc2cocn2)C1: 0.0

### C6H9PS (±0.4 kcal/mol)

- CC[P@H]c1cccs1: 6.5
- CP(C)c1ccsc1: 1.4
- C#CCC(=S)P(C)C: 51.0
- CP(C)c1cccs1 (2-dimethylphosphinothiophene): 0.0
- C[P@H]Cc1cccs1: 6.3

### C10H14S (±0.5 kcal/mol)

- SCCCCc1ccccc1: 0.0
- C=CCCCCc1cccs1: 18.9
- CCSCCc1ccccc1: 1.0
- C=C(C)CCCc1cccs1: 14.8
- CC(C)C/C=C/c1cccs1: 11.9
- CCCSCc1ccccc1: 0.3
- CSCCCc1ccccc1: 1.1
- CC(C)(C)/C=C/c1cccs1: 10.2

### C6H10F3NO (±0.2 kcal/mol)

- O[C@H]1CCC[C@H](C(F)(F)F)N1: 0.0
- O[C@H]1CCC[C@@H](C(F)(F)F)N1: 0.1

### C14H23NO2Si (±0.3 kcal/mol)

- CO/C(C[Si](C)(C)C)=N\Cc1ccc(OC)cc1: 5.8
- CO/C(C[Si](C)(C)C)=N/Cc1ccc(OC)cc1: 0.0

### C12H23BrN6O4S (±0.3 kcal/mol)

- COC(=O)[C@H]1CC[C@](/N=N/[C@@H]2C[C@@](Br)(NN)[C@@H]2CN)(S(N)(=O)=O)C1: 0.0
- COC(=O)[C@H]1CC[C@@](/N=N/[C@@H]2C[C@](Br)(NN)[C@@H]2CN)(S(N)(=O)=O)C1: 0.4